Computed reaction energies (gas phase, 298.15 K, from a machine-learned potential, ±2 kJ/mol):

reaction	type	reaction enthalpy (kJ/mol)	Gibbs energy of reaction (kJ/mol)
Fc1cnoc1S + chlorine, ClCl = Fc1c(Cl)noc1S + hydrogen chloride, Cl	chlorination of the aromatic ring	-104	-103
CCCC(N)(O)OC = CCC=C(N)OC + water, O	loss of water	69	19
O=Cc1cscc1S + nitric acid, O[N+](=O)[O-] = O=Cc1c(S)csc1[N+](=O)[O-] + water, O	nitration of the aromatic ring with nitric acid	-87	-83
O=C1CC(S)CN1Br + chlorine, ClCl = O=C1CC(S)(Cl)CN1Br + hydrogen chloride, Cl	chlorination of a saturated carbon	-114	-111
C=CC1CC(F)C(=O)O1 + chlorine, ClCl = C=CC1CC(F)(Cl)C(=O)O1 + hydrogen chloride, Cl	chlorination of a saturated carbon	-123	-120
O=P(O)(O)OCS + water, O = phosphoric acid, O=P(O)(O)O + OCS	hydrolysis of the phosphate	5	-1